Electron affinities of radicals (calculated, isolated molecules, 298.15 K, ±0.03 eV)

radical: anion; electron affinity (eV)
C=CCOC1(C#N)CCCc2cnc(O[CH]C(=O)OC)nc21: C=CCOC1(C#N)CCCc2cnc(O[CH-]C(=O)OC)nc21; 1.797